Conformers of CO/C=C/[C@@H]1C[C@@H]1NC(C)=O (calculated, isolated molecules, atoms numbered as in the SMILES, hydrogens last, machine-learned potential, ±0.4 kJ/mol):

| conformer | shape | ΔE (kJ/mol) |
| --- | --- | --- |
| 1 | C1-O2-C3-C4 0°; C3-C4-C5-C6 -33°; C6-C7-N8-C9 -143°; C7-N8-C9-C10 -179° | 0.00 |
| 2 | C1-O2-C3-C4 1°; C3-C4-C5-C6 -146°; C6-C7-N8-C9 -151°; C7-N8-C9-C10 5° | 1.51 |
| 3 | C1-O2-C3-C4 1°; C3-C4-C5-C6 -20°; C6-C7-N8-C9 96°; C7-N8-C9-C10 -179° | 3.83 |
| 4 | C1-O2-C3-C4 -1°; C3-C4-C5-C6 143°; C6-C7-N8-C9 96°; C7-N8-C9-C10 180° | 6.77 |
| 5 | C1-O2-C3-C4 -1°; C3-C4-C5-C6 148°; C6-C7-N8-C9 97°; C7-N8-C9-C10 179° | 6.78 |